Conformers of CO[C@]12CCC[C@H]1[C@H](Oc1nncs1)CC2, computed (isolated molecules, atoms numbered as in the SMILES, hydrogens last, ±0.004 eV)

conformer: shape | relative energy (eV)
- 1: C1-O2-C3-C4 168°; C7-C8-O9-C10 75°; C8-O9-C10-N11 3° | 0.000
- 2: C1-O2-C3-C4 -73°; C7-C8-O9-C10 169°; C8-O9-C10-N11 -1° | 0.022
- 3: C1-O2-C3-C4 -61°; C7-C8-O9-C10 75°; C8-O9-C10-N11 7° | 0.054
- 4: C1-O2-C3-C4 -177°; C7-C8-O9-C10 166°; C8-O9-C10-N11 -1° | 0.059
- 5: C1-O2-C3-C4 -69°; C7-C8-O9-C10 168°; C8-O9-C10-N11 -4° | 0.076